## Enthalpies of isomers (computed, gas phase, 298.15 K)

### C7H9NO5 (±0.2 kcal/mol)

isomer: ΔH relative to the lowest isomer listed (kcal/mol)
CC(=O)O[C@H]1C[C@H](C(N)=O)OC1=O: 0.4
CC(=O)O[C@H]1C[C@@H](C(N)=O)OC1=O: 0.0

### C13H16N6O5 (±0.3 kcal/mol)

CCC(=O)c1n[nH]c(C(=O)[C@H]2COCC[C@@H]2COc2nnon2)n1: 0.7
CCC(=O)c1n[nH]c(C(=O)[C@H]2COCC[C@H]2COc2nnon2)n1: 0.0

### C8H10O3 (±0.5 kcal/mol)

CC#CC(=O)CC(=O)COC: 34.8
C=CCC(=O)CC(=O)[C@H]1CO1: 26.1
C=C(C)C(=O)CC(=O)[C@H]1CO1: 21.1
CC(=O)C(=O)CC(=O)C1CC1: 1.4
C=C(C)C(=O)CCC(=O)C=O: 0.0

### C5H5F3O3 (±0.5 kcal/mol)

FC(F)(F)O[C@H]1C=CCOO1: 90.0
O=C[C@H](O)/C=C\OC(F)(F)F: 38.7
O=C(/C=C/CO)OC(F)(F)F: 22.8
O=C1C[C@H](OC(F)(F)F)CO1: 9.0
O=C(O)CCC(=O)C(F)(F)F: 4.9
O=C1O[C@H](O)C[C@H]1C(F)(F)F: 1.9
CC(=O)OC(=O)CC(F)(F)F: 0.8
O=C(O)CC(=O)CC(F)(F)F: 0.0